## Geometry, computed (gas phase, Å, at the energy minimum)

### C#C[C@H]1[C@@H]2CCO[C@H]2C[C@H]1Cl, C9H11ClO

Rotational constants (GHz): 1.539, 0.746, 0.550

22
C#C[C@H]1[C@@H]2CCO[C@H]2C[C@H]1Cl
C 0.968 0.413 -0.685
C -1.046 -1.041 2.179
C 0.234 -0.212 1.870
H 1.125 -0.836 1.943
O -1.677 -1.373 0.920
H -0.783 0.968 0.396
H 2.738 3.683 -0.561
C 1.654 1.695 -0.658
H 0.665 -0.385 -2.711
H -0.810 -1.960 2.715
C 0.079 0.126 -1.955
H 1.723 -0.378 -0.655
H -1.313 -1.574 -2.125
H -2.026 -0.110 -1.435
C 2.233 2.750 -0.600
C -0.036 0.168 0.429
H 0.344 0.632 2.546
H -1.771 -0.472 2.759
C -1.130 -0.726 -1.469
C -0.711 -1.087 -0.061
H 0.033 -1.899 -0.095
Cl -0.493 1.619 -2.747

### COC(=O)C[C@H](N)CN, C5H12N2O2

Rotational constants (GHz): 3.784, 0.788, 0.705

21
COC(=O)C[C@H](N)CN
H -1.487 -2.031 -2.058
H 1.437 2.333 3.644
H -0.038 -1.829 -0.120
H -2.368 -1.448 -0.648
C -0.408 0.231 0.296
C 0.826 0.423 1.133
H -2.886 -0.144 -2.626
H 2.584 1.959 2.328
C -1.617 -1.170 -1.389
C -0.291 -0.923 -0.685
N -2.059 0.039 -2.076
C 1.759 1.586 2.928
H 0.830 -1.395 -2.321
H -0.603 1.158 -0.243
N 0.717 -0.604 -1.698
H -1.253 0.082 0.968
O 1.883 -0.140 0.977
H -1.329 0.338 -2.709
O 0.619 1.327 2.103
H 1.610 -0.470 -1.240
H 2.073 0.677 3.436

### C#CCCC(=O)C(=O)CCCl, C8H9ClO2

Rotational constants (GHz): 3.923, 0.284, 0.267

20
C#CCCC(=O)C(=O)CCCl
C 0.780 -0.524 0.834
O -1.497 -0.826 0.229
H 0.464 0.616 -1.692
H -2.452 1.353 -1.078
H -1.961 0.166 -2.257
O 1.804 0.084 0.618
H -0.151 -1.316 2.568
Cl 1.758 -3.078 3.852
H 2.283 -0.914 3.113
C -0.353 0.878 -1.017
C -0.480 -0.206 0.014
H 2.737 -2.144 1.935
C -1.376 3.018 -3.601
H -1.258 3.784 -4.327
H -0.025 1.791 -0.518
C 1.953 -1.815 2.608
H 0.302 -2.514 1.397
C 0.647 -1.598 1.879
C -1.656 1.095 -1.777
C -1.519 2.148 -2.780